Electron affinities of radicals (computed, isolated molecules, 298.15 K, ±0.6 kcal/mol):

radical	anion	electron affinity (kcal/mol)
C=CC1=CCC[C]1C(=O)OC	C=CC1=CCC[C-]1C(=O)OC	32.9
[C]#CC1CCC(C(F)F)CC1CN	[C-]#CC1CCC(C(F)F)CC1CN	75.3
C#CC1CCC(C(F)F)CC1C[NH]	C#CC1CCC(C(F)F)CC1C[NH-]	24.7